Computed reaction thermochemistry (isolated molecules, 298.15 K, machine-learned potential, ±0.6 kcal/mol)

reaction,heat of reaction (kcal/mol),Gibbs energy of reaction (kcal/mol)
CCOCOCc1ccco1 + ClCl (chlorine) = CCOCOCc1occc1Cl + Cl (hydrogen chloride),-26.9,-26.1
CCOCOCc1ccco1 + ClCl (chlorine) = CC(Cl)OCOCc1ccco1 + Cl (hydrogen chloride),-33.7,-32.5
CCOCOCc1ccco1 + ClCl (chlorine) = ClCCOCOCc1ccco1 + Cl (hydrogen chloride),-27.7,-26.7
CCOCOCc1ccco1 + O[N+](=O)[O-] (nitric acid) = CCOCOCc1cc([N+](=O)[O-])co1 + O (water),-27.4,-25.9
CNC(=O)CC(C)(C)C + ClCl (chlorine) = CNC(=O)CC(C)(C)CCl + Cl (hydrogen chloride),-30.6,-29.5
CNC(=O)CC(C)(C)C + ClCl (chlorine) = CC(C)(C)CC(=O)NCCl + Cl (hydrogen chloride),-30.4,-28.8
CNC(=O)CC(C)(C)C + C (methane) = CC(C)C (isobutane) + CCC(=O)NC,4.9,2.7
CNC(=O)CC(C)(C)C + O (water) = CC(C)(C)CC(=O)O + CN (methylamine),6.3,6.0
CNc1ccccc1O + ClCl (chlorine) = Oc1ccccc1NCCl + Cl (hydrogen chloride),-33.1,-32.6
CNc1ccccc1O + O[N+](=O)[O-] (nitric acid) = CNc1cccc([N+](=O)[O-])c1O + O (water),-35.7,-33.8
CNc1ccccc1O + ClCl (chlorine) = CNc1c(O)cccc1Cl + Cl (hydrogen chloride),-30.5,-29.8
CNc1ccccc1O + ClCl (chlorine) = CNc1cc(Cl)ccc1O + Cl (hydrogen chloride),-30.1,-29.8